Calculated positions (bohr), relaxed molecules. Atoms in the order of the SMILES, hydrogens last

## COC(=O)[C@H](Cc1ccc(F)cc1)C(=O)O

Bonds of each atom but hydrogen, with their lengths:
C1: O2 2.716, H17 2.047, H18 2.055, H19 2.052
O2: C1 2.716, C3 2.510
C3: O2 2.510, O4 2.293, C5 2.855
O4: C3 2.293
C5: C3 2.855, C6 2.922, C14 2.898, H20 2.062
C6: C5 2.922, C7 2.843, H21 2.057, H22 2.057
C7: C6 2.843, C8 2.639, C13 2.637
C8: C7 2.639, C9 2.625, H23 2.046
C9: C8 2.625, C10 2.613, H24 2.041
C10: C9 2.613, F11 2.538, C12 2.611
F11: C10 2.538
C12: C10 2.611, C13 2.628, H25 2.040
C13: C7 2.637, C12 2.628, H26 2.046
C14: C5 2.898, O15 2.271, O16 2.508
O15: C14 2.271
O16: C14 2.508, H27 1.849

Angles: C1–O2–C3 115°, O2–C3–O4 123°, O2–C3–C5 111°, O4–C3–C5 126°, C3–C5–C6 110°, C3–C5–C14 116°, C6–C5–C14 109°, C5–C6–C7 112°, C6–C7–C8 121°, C6–C7–C13 121°, C8–C7–C13 119°, C7–C8–C9 121°, C8–C9–C10 119°, C9–C10–F11 119°, C9–C10–C12 122°, F11–C10–C12 119°, C10–C12–C13 118°, C7–C13–C12 121°, C5–C14–O15 119°, C5–C14–O16 119°, O15–C14–O16 122°

C1: at (-3.453, -5.205, 1.975)
O2: at (-3.787, -2.718, 0.936)
C3: at (-2.571, -0.891, 2.155)
O4: at (-1.299, -1.281, 4.023)
C5: at (-2.987, 1.642, 0.905)
C6: at (-2.014, 1.593, -1.850)
C7: at (0.760, 0.989, -2.002)
C8: at (2.570, 2.873, -1.630)
C9: at (5.134, 2.310, -1.675)
C10: at (5.863, -0.162, -2.103)
F11: at (8.339, -0.718, -2.155)
C12: at (4.133, -2.079, -2.493)
C13: at (1.575, -1.481, -2.436)
C14: at (-1.874, 3.946, 2.266)
O15: at (-2.230, 6.019, 1.409)
O16: at (-0.527, 3.585, 4.350)
H17: at (-4.527, -6.448, 0.754)
H18: at (-1.460, -5.704, 1.969)
H19: at (-4.168, -5.268, 3.897)
H20: at (-5.024, 1.957, 0.839)
H21: at (-2.399, 3.451, -2.645)
H22: at (-3.103, 0.198, -2.898)
H23: at (1.967, 4.800, -1.298)
H24: at (6.550, 3.753, -1.392)
H25: at (4.787, -3.980, -2.840)
H26: at (0.192, -2.954, -2.756)
H27: at (-0.444, 1.771, 4.698)

## O=C=NCCC(=O)O

Bonds of each atom but hydrogen, with their lengths:
O1: C2 2.206
C2: O1 2.206, N3 2.284
N3: C2 2.284, C4 2.733
C4: N3 2.733, C5 2.867, H9 2.054, H10 2.058
C5: C4 2.867, C6 2.839, H11 2.058, H12 2.063
C6: C5 2.839, O7 2.274, O8 2.542
O7: C6 2.274
O8: C6 2.542, H13 1.826

Angles: O1–C2–N3 172°, C2–N3–C4 132°, N3–C4–C5 111°, C4–C5–C6 112°, C5–C6–O7 125°, C5–C6–O8 112°, O7–C6–O8 123°

O1: at (1.612, -3.303, 4.974)
C2: at (0.489, -1.642, 4.055)
N3: at (-0.600, 0.242, 3.361)
C4: at (-2.100, 0.788, 1.143)
C5: at (-0.450, 1.576, -1.065)
C6: at (1.103, -0.590, -2.043)
O7: at (0.892, -2.757, -1.386)
O8: at (2.780, 0.165, -3.798)
H9: at (-3.374, 2.327, 1.621)
H10: at (-3.228, -0.853, 0.624)
H11: at (0.809, 3.115, -0.534)
H12: at (-1.616, 2.263, -2.622)
H13: at (3.681, -1.331, -4.331)